Conformers of Cc1ccc2cccc(N(C)C)c2c1, computed (gas phase, atoms numbered as in the SMILES, hydrogens last, ±0.1 kcal/mol):

conformer: shape, relative energy (kcal/mol)
1: C8-C9-N10-C11 108°, 0.00
2: C8-C9-N10-C11 111°, 4.52